**Calculated enthalpies of isomers (isolated molecules, 298.15 K)**

**C7H8N2 (±0.8 kJ/mol)**

isomer,ΔH relative to the lowest isomer listed (kJ/mol)
C#C/C=C\N(C)CC#N,4
C#C/C=C/N(C)CC#N,0

**C6H6ClNO (±0.8 kJ/mol)**

isomer,ΔH relative to the lowest isomer listed (kJ/mol)
C=C(C#N)CO/C=C/Cl,3
C=C(C#N)CO/C=C\Cl,0

**C9H8ClNO2 (±2 kJ/mol)**

isomer,ΔH relative to the lowest isomer listed (kJ/mol)
O=[N+]([O-])c1ccc([C@@H]2C[C@H]2Cl)cc1,367
O=[N+]([O-])/C=C/c1cccc(CCl)c1,332
O=[N+]([O-])c1cccc(/C=C/CCl)c1,331
O=[N+]([O-])c1ccc(/C=C/CCl)cc1,330
C/C(Cl)=C/c1ccc([N+](=O)[O-])cc1,320
O=C(/C=C/c1ccncc1)OCCl,80
O=C(/C=C(\O)Cl)Cc1ccncc1,66
O=C(O)/C=N/Cc1ccc(Cl)cc1,46
O=CCC(=O)Nc1cccc(Cl)c1,16
O=Cc1cccc(C(=O)NCCl)c1,10
CC(=O)Nc1cccc(C=O)c1Cl,6
N=C(CC(=O)O)c1ccc(Cl)cc1,0

**C11H21BNO4PS (±1.2 kJ/mol)**

isomer,ΔH relative to the lowest isomer listed (kJ/mol)
COC(=O)[C@@H]1C[C@@H]2CCS[C@H](B(O)O)[C@@H]2N1P(C)C,12
COC(=O)[C@@H]1C[C@@H]2CCS[C@H](B(O)O)[C@H]2N1P(C)C,6
COC(=O)[C@@H]1C[C@@H]2CCS[C@@H](B(O)O)[C@H]2N1P(C)C,0
COC(=O)[C@@H]1C[C@@H]2CCS[C@@H](B(O)O)[C@@H]2N1P(C)C,0

**C12H18 (±0.9 kJ/mol)**

isomer,ΔH relative to the lowest isomer listed (kJ/mol)
C#C[C@@H]1C=CCC[C@H]1C(C)(C)C,4
C#C[C@@H]1C=CCC[C@@H]1C(C)(C)C,0

**C10H20BrN3O4Si (±1.2 kJ/mol)**

isomer,ΔH relative to the lowest isomer listed (kJ/mol)
COC(=O)C[Si@@](C)(C[N+](=O)[O-])[C@]1(N)CC[C@H](Br)CN1,8
COC(=O)C[Si@@](C)(C[N+](=O)[O-])[C@@]1(N)CC[C@H](Br)CN1,7
COC(=O)C[Si@@](C)(C[N+](=O)[O-])[C@@]1(N)CC[C@@H](Br)CN1,4
COC(=O)C[Si@@](C)(C[N+](=O)[O-])[C@]1(N)CC[C@@H](Br)CN1,0